**Torsional energies, computed (isolated molecules, the rest relaxed at each angle, atoms numbered as in the SMILES, hydrogens last, machine-learned potential, ±0.1 kcal/mol)**

Cc1ccc(CC(F)=C=O)cc1:

C5-C6-C7-F8 angle (degrees): torsional energy (kcal/mol)
-120: 3.2
-60: 0.9
0: 5.1
60: 0.9
120: 3.2
180: 0.0

FC(F)/C=C/CBr:

C4-C5-C6-Br7 angle (degrees): torsional energy (kcal/mol)
-120: 0.0
-60: 2.4
0: 0.7
60: 2.4
120: 0.0
180: 3.2

N#Cc1ccc([C@@H](F)Cl)cc1:

C5-C6-C7-F8 angle (degrees): torsional energy (kcal/mol)
-120: 1.3
-60: 0.2
0: 0.2
60: 1.3
120: 0.2
180: 0.2

N#C/C=C/C(=O)O:

C3-C4-C5-O6 angle (degrees): torsional energy (kcal/mol)
-120: 4.0
-60: 3.9
0: 0.0
60: 3.9
120: 4.0
180: 0.5

C=C[C@@H]1CN1:

C1-C2-C3-C4 angle (degrees): torsional energy (kcal/mol)
-120: 1.5
-60: 2.9
0: 2.1
60: 1.5
120: 2.7
180: 1.0